Reaction enthalpies from bond strengths, calculated (isolated molecules, 298.15 K, bond dissociation enthalpies in kJ/mol, from a machine-learned potential, ±3 kJ/mol)

C=CC(C#N)OC=Cc1ccco1 + CCl -> C + C=CC(Cl)(C#N)OC=Cc1ccco1; broken H-C in C=CC(C#N)OC=Cc1ccco1 320.6, C-Cl in CCl 349.7; formed H-C in C 438.0, C-Cl in C=CC(Cl)(C#N)OC=Cc1ccco1 243.6; ΔH 670.3 - 681.6 = -11.3 kJ/mol